Computed reaction enthalpies from bond strengths (gas phase, 298.15 K, bond dissociation enthalpies in kcal/mol, from a machine-learned potential, ±0.7 kcal/mol)

COC(=O)C1CC(=O)N(Cc2ccccc2)C1 + water (O) -> O=C1CC(O)CN1Cc1ccccc1 + methyl formate (COC=O): ΔH 16.5 kcal/mol
  broken: C-C in COC(=O)C1CC(=O)N(Cc2ccccc2)C1 91.1, O-H in water (O) 118.6
  formed: C-O in O=C1CC(O)CN1Cc1ccccc1 93.8, C-H in methyl formate (COC=O) 99.4